## Reaction energies, calculated (gas phase, 298.15 K, ±2 kJ/mol)

| reaction | type | reaction enthalpy (kJ/mol) | ΔG (kJ/mol) |
| --- | --- | --- | --- |
| CSCP(C)(C)=O + hydrogen peroxide (OO) = CS(=O)CP(C)(C)=O + water (O) | oxidation of the sulfur atom with hydrogen peroxide | -217.0 | -209.1 |
| C=C(C)CS + hydrogen chloride (Cl) = CC(CS)CCl | addition of hydrogen chloride to the C=C bond | -56.2 | -10.2 |